## Computed conformers (isolated molecules, atoms numbered as in the SMILES, hydrogens last, from a machine-learned potential, ±0.004 eV)

### N[C@@]12CCNC[C@H]1OCNC[C@H]2C(=O)O

conformer	shape	relative energy (eV)
1	H16-N1-C2-C3 -156°; C11-C12-C13-O14 -85°; C12-C13-O15-H32 5°; N1 on C2 axial; C12 on C2 equatorial; O8 on C7 equatorial; hydrogen bond N1-H···O8 2.18 Å; hydrogen bond O15-H···N1 1.71 Å	0.000
2	H16-N1-C2-C3 76°; C11-C12-C13-O14 -125°; C12-C13-O15-H32 -179°; N1 on C2 axial; C12 on C2 equatorial; O8 on C7 equatorial	0.066
3	H16-N1-C2-C3 -165°; C11-C12-C13-O14 20°; C12-C13-O15-H32 -180°; N1 on C2 axial; C12 on C2 equatorial; O8 on C7 equatorial	0.105
4	H16-N1-C2-C3 -165°; C11-C12-C13-O14 -85°; C12-C13-O15-H32 5°; hydrogen bond N1-H···N5 2.16 Å; hydrogen bond O15-H···N1 1.70 Å	0.129
5	H16-N1-C2-C3 -45°; C11-C12-C13-O14 -157°; C12-C13-O15-H32 178°; N1 on C2 axial; C12 on C2 equatorial; O8 on C7 equatorial	0.182

### CC(C)CC(=N)Br

conformer	shape	relative energy (eV)
1	C1-C2-C4-C5 179°; C2-C4-C5-N6 116°	0.000
2	C1-C2-C4-C5 -62°; C2-C4-C5-N6 -86°	0.093
3	C1-C2-C4-C5 -178°; C2-C4-C5-N6 -113°	0.153
4	C1-C2-C4-C5 -175°; C2-C4-C5-N6 72°	0.225
5	C1-C2-C4-C5 63°; C2-C4-C5-N6 85°	0.240

### CCOc1cccc(N(C#N)S(=O)(=O)c2ncncc2OCC)c1

conformer	shape	relative energy (eV)
1	C1-C2-O3-C4 -179°; C2-O3-C4-C5 -2°; C7-C8-N9-C10 153°; C8-N9-S12-O13 67°; N9-S12-C15-N16 125°	0.000
2	C1-C2-O3-C4 178°; C2-O3-C4-C5 -179°; C7-C8-N9-C10 -28°; C8-N9-S12-O13 63°; N9-S12-C15-N16 122°	0.012
3	C1-C2-O3-C4 -179°; C2-O3-C4-C5 179°; C7-C8-N9-C10 -139°; C8-N9-S12-O13 -35°; N9-S12-C15-N16 4°	0.058
4	C1-C2-O3-C4 -179°; C2-O3-C4-C5 179°; C7-C8-N9-C10 -122°; C8-N9-S12-O13 150°; N9-S12-C15-N16 1°	0.089
5	C1-C2-O3-C4 79°; C2-O3-C4-C5 -178°; C7-C8-N9-C10 35°; C8-N9-S12-O13 -49°; N9-S12-C15-N16 96°	0.147

### N#Cc1ccc(C=O)[nH]1

conformer	shape	relative energy (eV)
1	C5-C6-C7-O8 180°	0.000
2	C5-C6-C7-O8 0°	0.152

### C=C(C)/C=C/C=C/c1ccc(C(F)(F)F)cc1

conformer	shape	relative energy (eV)
1	C1-C2-C4-C5 180°; C4-C5-C6-C7 179°; C6-C7-C8-C9 -8°; C10-C11-C12-F13 17°	0.000
2	C1-C2-C4-C5 31°; C4-C5-C6-C7 -179°; C6-C7-C8-C9 -178°; C10-C11-C12-F13 171°	0.137
3	C1-C2-C4-C5 180°; C4-C5-C6-C7 -29°; C6-C7-C8-C9 167°; C10-C11-C12-F13 70°	0.144
4	C1-C2-C4-C5 35°; C4-C5-C6-C7 31°; C6-C7-C8-C9 -164°; C10-C11-C12-F13 168°	0.275

### C=C(C)/C=C\C=C/c1ccc(C(F)(F)F)cc1

conformer	shape	relative energy (eV)
1	C1-C2-C4-C5 41°; C4-C5-C6-C7 -168°; C6-C7-C8-C9 -147°; C10-C11-C12-F13 -157°	0.000
2	C1-C2-C4-C5 41°; C4-C5-C6-C7 -168°; C6-C7-C8-C9 -146°; C10-C11-C12-F13 -72°	0.001
3	C1-C2-C4-C5 -179°; C4-C5-C6-C7 173°; C6-C7-C8-C9 142°; C10-C11-C12-F13 134°	0.014
4	C1-C2-C4-C5 51°; C4-C5-C6-C7 -179°; C6-C7-C8-C9 138°; C10-C11-C12-F13 122°	0.054